Heats of reaction (computed, isolated molecules, 298.15 K, machine-learned potential, ±0.7 kcal/mol):

reaction                                                                                 type                                                reaction enthalpy (kcal/mol)
O=C(O)C1CCCC(S)O1 + methane, C = CC1CCCC(S)O1 + formic acid, O=CO                        exchange of groups with methane                     5.5
O=C(O)C1CCCC(S)O1 + methylamine, CN = CNC(=O)C1CCCC(S)O1 + water, O                      condensation of the acid with methylamine           -9.9
O=C(O)C1CCCC([N+](=O)[O-])O1 = O=[N+]([O-])C1CCCCO1 + carbon dioxide, O=C=O              loss of carbon dioxide                              -7.9
O=C(O)C1CCCC([N+](=O)[O-])O1 + methane, C = CC1CCCC([N+](=O)[O-])O1 + formic acid, O=CO  exchange of groups with methane                     3.7
O=C(O)C1CCCCO1 + chlorine, ClCl = O=C(O)C1(Cl)CCCCO1 + hydrogen chloride, Cl             chlorination of a saturated carbon                  -30.8
O=C(O)C1CCCCO1 + chlorine, ClCl = O=C(O)C1CCC(Cl)CO1 + hydrogen chloride, Cl             chlorination of a saturated carbon                  -28.9
O=CC1CCCC(Br)O1 + hydroxylamine, NO = ON=CC1CCCC(Br)O1 + water, O                        oxime formation                                     -13.4
O=CC1CCCC(Br)O1 + hydrogen cyanide, C#N = N#CC(O)C1CCCC(Br)O1                            addition of hydrogen cyanide to the carbonyl group  -16.1
O=CC1CCCC(C(F)(F)F)O1 + hydrogen cyanide, C#N = N#CC(O)C1CCCC(C(F)(F)F)O1                addition of hydrogen cyanide to the carbonyl group  -16.0
O=CC1CCCC(C(F)(F)F)O1 + methane, C = formaldehyde, C=O + CC1CCCC(C(F)(F)F)O1             exchange of groups with methane                     6.8
O=CC1CCCC(C2CC2)O1 + hydrogen, [H][H] = OCC1CCCC(C2CC2)O1                                hydrogenation of the C=O bond                       -20.7
O=CC1CCCC(C2CC2)O1 + methane, C = formaldehyde, C=O + CC1CCCC(C2CC2)O1                   exchange of groups with methane                     8.0
O=CC1CCCC(C=O)O1 + hydrogen, [H][H] = O=CC1CCCC(CO)O1                                    hydrogenation of the C=O bond                       -20.8
O=CC1CCCC(C=O)O1 + methanol, CO = COC(O)C1CCCC(C=O)O1                                    addition of methanol to the carbonyl group          -12.3
O=CC1CCCC(Cc2ccccc2)O1 + methylamine, CN = CN=CC1CCCC(Cc2ccccc2)O1 + water, O            imine formation with methylamine                    -5.4
O=CC1CCCC(Cc2ccccc2)O1 + methane, C = formaldehyde, C=O + CC1CCCC(Cc2ccccc2)O1           exchange of groups with methane                     7.9